# Isomers (computed, isolated molecules, 298.15 K)

## C11H18O2 (±1 kJ/mol)

| isomer | relative enthalpy (kJ/mol) |
| --- | --- |
| COC(=O)[C@]12CCCC[C@@H]1CCC2 | 8 |
| COC(=O)[C@]12CCCC[C@H]1CCC2 | 0 |

## C10H17NO5S (±3 kJ/mol)

| isomer | relative enthalpy (kJ/mol) |
| --- | --- |
| CC(C)[C@]1([N+](=O)[O-])C[C@]1(CCC=O)S(C)(=O)=O | 486 |
| COC(=O)[C@H]1CCCC[C@@H]1C(=O)CS(N)(=O)=O | 68 |
| CC(=O)N[C@H]1CC[C@H](C(=O)O)[C@@H](S(C)(=O)=O)C1 | 0 |

## C7H13N5O6S3 (±1.3 kJ/mol)

| isomer | relative enthalpy (kJ/mol) |
| --- | --- |
| CS(=O)(=O)CS(=O)(=O)c1nnc(NN[C@H](/C=N\O)CO)s1 | 5 |
| CS(=O)(=O)CS(=O)(=O)c1nnc(NN[C@H](/C=N/O)CO)s1 | 0 |

## C20H23N3O (±4 kJ/mol)

| isomer | relative enthalpy (kJ/mol) |
| --- | --- |
| C=C[C@H](C)c1cccc(/N=C/[C@@H]2CCc3nc(OC)cnc3C2)c1 | 82 |
| Cc1cnn(C/C(=C\c2cccc3ccccc23)CCO)c1CN | 56 |
| CC(C)c1ccnc2c(OC3CNCNC3)c3ccccc3cc12 | 12 |
| C=C[C@H]1C[C@H]2Cc3[nH]ncc3CC[C@@H]2[C@H]1NC(=O)c1ccccc1 | 0 |

## C8H12S (±0.8 kJ/mol)

| isomer | relative enthalpy (kJ/mol) |
| --- | --- |
| C=C[C@H]1CCC=C[C@H]1S | 1 |
| C=C[C@H]1CCC=C[C@@H]1S | 0 |

## C15H30N3OP (±1.3 kJ/mol)

| isomer | relative enthalpy (kJ/mol) |
| --- | --- |
| C[C@H]1CC[C@H]2[C@@H](N[C@H](/C=N/O)C[C@H]2P(C)C)[C@H]1N(C)C | 54 |
| C[C@H]1CC[C@H]2[C@@H](N[C@@H](/C=N/O)C[C@@H]2P(C)C)[C@H]1N(C)C | 33 |
| C[C@H]1CC[C@H]2[C@@H](N[C@@H](/C=N\O)C[C@@H]2P(C)C)[C@@H]1N(C)C | 4 |
| C[C@H]1CC[C@H]2[C@@H](N[C@H](/C=N\O)C[C@H]2P(C)C)[C@@H]1N(C)C | 0 |

## C14H16O (±1 kJ/mol)

| isomer | relative enthalpy (kJ/mol) |
| --- | --- |
| C=CC[C@H](/C=C\c1ccccc1)OC=C | 6 |
| C=CC[C@H](/C=C/c1ccccc1)OC=C | 0 |

## C8H14OSi (±0.8 kJ/mol)

| isomer | relative enthalpy (kJ/mol) |
| --- | --- |
| C=C/C=C(\C(=O)[SiH3])C(C)C | 10 |
| C=C/C=C(/C(=O)[SiH3])C(C)C | 0 |